Calculated positions (Å), relaxed molecules. Atoms in the order of the SMILES, hydrogens last

# CC(C)/C=C/N

{"atoms": ["C", "C", "C", "C", "C", "N", "H", "H", "H", "H", "H", "H", "H", "H", "H", "H", "H"],
 "positions": [[1.559, 1.048, 0.618], [0.706, -0.19, 0.347], [0.476, -0.968, 1.64], [-0.598, 0.186, -0.293], [-0.958, -0.19, -1.522], [-2.11, 0.219, -2.205], [1.765, 1.591, -0.302], [1.038, 1.724, 1.298], [2.508, 0.775, 1.08], [1.247, -0.834, -0.353], [-0.078, -0.359, 2.356], [-0.097, -1.876, 1.456], [1.424, -1.246, 2.103], [-1.264, 0.819, 0.288], [-0.299, -0.818, -2.111], [-2.502, -0.492, -2.799], [-2.819, 0.611, -1.604]]}

# N=C(CC(F)(F)F)c1ccncc1

{"atoms": ["N", "C", "C", "C", "F", "F", "F", "C", "C", "C", "N", "C", "C", "H", "H", "H", "H", "H", "H", "H"],
 "positions": [[1.606, 0.91, -1.607], [1.082, 0.437, -0.545], [2.015, -0.181, 0.465], [1.872, -1.681, 0.561], [2.037, -2.272, -0.624], [2.787, -2.186, 1.394], [0.669, -2.046, 1.023], [-0.378, 0.476, -0.256], [-1.303, 0.265, -1.276], [-2.658, 0.347, -0.985], [-3.141, 0.629, 0.227], [-2.249, 0.827, 1.2], [-0.874, 0.75, 1.015], [0.889, 1.319, -2.207], [1.852, 0.218, 1.464], [3.035, 0.032, 0.157], [-0.977, 0.014, -2.275], [-3.392, 0.173, -1.76], [-2.653, 1.056, 2.176], [-0.216, 0.918, 1.855]]}

# Cc1ccc([C@@H]2N[C@H]2N(C)C)cc1

{"atoms": ["C", "C", "C", "C", "C", "C", "N", "C", "N", "C", "C", "C", "C", "H", "H", "H", "H", "H", "H", "H", "H", "H", "H", "H", "H", "H", "H", "H", "H"],
 "positions": [[-3.583, 0.835, -3.23], [-2.597, 0.369, -2.195], [-1.61, -0.56, -2.526], [-0.693, -0.996, -1.577], [-0.739, -0.513, -0.27], [0.271, -0.963, 0.718], [0.001, -0.686, 2.146], [1.106, -0.008, 1.481], [2.436, -0.397, 1.83], [3.356, -0.088, 0.747], [2.85, 0.267, 3.058], [-1.726, 0.409, 0.069], [-2.639, 0.842, -0.886], [-3.08, 1.363, -4.04], [-4.317, 1.51, -2.794], [-4.117, -0.007, -3.669], [-1.56, -0.95, -3.535], [0.062, -1.72, -1.854], [0.761, -1.904, 0.495], [0.393, -1.447, 2.692], [0.933, 1.058, 1.323], [3.405, 0.99, 0.536], [3.042, -0.603, -0.159], [4.355, -0.429, 1.015], [2.141, 0.042, 3.852], [3.832, -0.097, 3.353], [2.904, 1.359, 2.941], [-1.782, 0.765, 1.088], [-3.403, 1.557, -0.606]]}

# C=C(/C=C\C(F)F)[C@@H]1CO1

{"atoms": ["C", "C", "C", "C", "C", "F", "F", "C", "C", "O", "H", "H", "H", "H", "H", "H", "H", "H"],
 "positions": [[-0.682, 0.787, -1.227], [0.38, 0.442, -0.489], [0.876, -0.935, -0.364], [0.135, -2.033, -0.178], [-1.341, -2.029, 0.006], [-1.98, -2.342, -1.16], [-1.684, -2.994, 0.902], [1.176, 1.469, 0.238], [0.621, 2.195, 1.385], [0.763, 2.821, 0.108], [-0.978, 1.824, -1.294], [-1.234, 0.05, -1.793], [1.952, -1.057, -0.412], [0.601, -3.007, -0.12], [-1.737, -1.078, 0.358], [2.252, 1.327, 0.21], [1.281, 2.571, 2.155], [-0.401, 1.989, 1.676]]}

# C=C/C=C/[C@@H]1C[C@@H]1C(F)F

{"atoms": ["C", "C", "C", "C", "C", "C", "C", "C", "F", "F", "H", "H", "H", "H", "H", "H", "H", "H", "H", "H"],
 "positions": [[1.731, 2.816, -1.615], [1.547, 1.492, -1.537], [0.353, 0.88, -0.982], [0.171, -0.445, -0.904], [-1.028, -1.112, -0.344], [-1.918, -0.434, 0.652], [-1.062, -1.588, 1.091], [0.096, -1.305, 1.976], [-0.297, -1.29, 3.28], [1.027, -2.296, 1.865], [2.632, 3.236, -2.036], [0.978, 3.505, -1.255], [2.316, 0.821, -1.903], [-0.42, 1.552, -0.622], [0.95, -1.102, -1.281], [-1.518, -1.791, -1.029], [-1.624, 0.546, 0.999], [-2.982, -0.592, 0.589], [-1.54, -2.537, 1.293], [0.588, -0.357, 1.76]]}

# NCCC(=S)OCBr

{"atoms": ["N", "C", "C", "C", "S", "O", "C", "Br", "H", "H", "H", "H", "H", "H", "H", "H"],
 "positions": [[1.416, 0.765, 1.597], [-0.033, 0.762, 1.559], [-0.701, -0.548, 1.084], [-0.281, -0.876, -0.31], [0.817, -1.998, -0.723], [-0.898, -0.032, -1.17], [-0.491, -0.017, -2.507], [1.087, 1.095, -2.735], [1.801, 0.655, 0.667], [1.764, -0.01, 2.147], [-0.407, 0.973, 2.56], [-0.36, 1.577, 0.915], [-0.42, -1.37, 1.738], [-1.785, -0.419, 1.108], [-1.285, 0.451, -3.073], [-0.225, -1.008, -2.859]]}